## Conformers of O=C(O)C(=O)/C=C/[C@@H](O)CCl (computed, isolated molecules, atoms numbered as in the SMILES, hydrogens last, machine-learned potential, ±0.004 eV)

{"conformer": "1", "shape": "O1-C2-O3-H12 -180°; O1-C2-C4-O5 179°; C2-C4-C6-C7 -180°; C6-C7-C8-O9 -3°; C7-C8-O9-H16 176°; hydrogen bond O3-H···O5 2.00 Å", "delta_e_ev": 0.000}
{"conformer": "2", "shape": "O1-C2-O3-H12 -180°; O1-C2-C4-O5 179°; C2-C4-C6-C7 178°; C6-C7-C8-O9 2°; C7-C8-O9-H16 74°; hydrogen bond O3-H···O5 2.00 Å", "delta_e_ev": 0.017}
{"conformer": "3", "shape": "O1-C2-O3-H12 180°; O1-C2-C4-O5 -179°; C2-C4-C6-C7 -179°; C6-C7-C8-O9 124°; C7-C8-O9-H16 74°; hydrogen bond O3-H···O5 2.01 Å", "delta_e_ev": 0.066}
{"conformer": "4", "shape": "O1-C2-O3-H12 -179°; O1-C2-C4-O5 178°; C2-C4-C6-C7 0°; C6-C7-C8-O9 120°; C7-C8-O9-H16 73°; hydrogen bond O3-H···O5 1.94 Å", "delta_e_ev": 0.092}
{"conformer": "5", "shape": "O1-C2-O3-H12 179°; O1-C2-C4-O5 -179°; C2-C4-C6-C7 2°; C6-C7-C8-O9 126°; C7-C8-O9-H16 -55°; hydrogen bond O3-H···O5 1.94 Å", "delta_e_ev": 0.109}